# Computed conformers (isolated molecules, atoms numbered as in the SMILES, hydrogens last, from a machine-learned potential, ±0.1 kcal/mol)

## CO[C@H]1NC[C@H]2CCO[C@H]2S1

conformer: shape, energy above the lowest (kcal/mol)
1: C1-O2-C3-N4 72°; O2 on C3 equatorial; C7 on C6 axial; O9 on C10 equatorial, 0.00
2: C1-O2-C3-N4 174°; O2 on C3 axial; C7 on C6 equatorial; O9 on C10 axial, 0.02
3: C1-O2-C3-N4 167°; O2 on C3 equatorial; C7 on C6 axial; O9 on C10 equatorial, 0.64
4: C1-O2-C3-N4 172°, 1.06
5: C1-O2-C3-N4 65°; O2 on C3 axial; C7 on C6 equatorial; O9 on C10 axial, 1.41

## CO[C@H]1NC[C@H]2CCO[C@@H]2S1

1: C1-O2-C3-N4 167°; O2 on C3 axial; C7 on C6 equatorial; O9 on C10 equatorial, 0.00
2: C1-O2-C3-N4 73°, 4.15
3: C1-O2-C3-N4 174°, 4.91
4: C1-O2-C3-N4 -50°, 5.12
5: C1-O2-C3-N4 -78°; O2 on C3 axial; C7 on C6 equatorial; O9 on C10 equatorial, 5.18

## CO[C@H]1NC[C@@H]2CCO[C@H]2S1

1: C1-O2-C3-N4 73°; O2 on C3 equatorial; C7 on C6 equatorial; O9 on C10 equatorial, 0.00
2: C1-O2-C3-N4 168°; O2 on C3 equatorial; C7 on C6 equatorial; O9 on C10 equatorial, 0.46
3: C1-O2-C3-N4 -54°; O2 on C3 equatorial; C7 on C6 equatorial; O9 on C10 equatorial, 1.87
4: C1-O2-C3-N4 -64°; O2 on C3 equatorial; C7 on C6 equatorial; O9 on C10 equatorial, 2.58
5: C1-O2-C3-N4 167°; O2 on C3 equatorial; C7 on C6 equatorial; O9 on C10 equatorial, 2.97